## Tautomeric equilibria, calculated (gas phase, 298.15 K, from a machine-learned potential, ±3 kJ/mol)

{"tautomer_a": "O=C1CCC(C(F)(F)F)CC1C(F)(F)F", "tautomer_b": "OC1=CCC(C(F)(F)F)CC1C(F)(F)F", "delta_h_a_to_b_kj_per_mol": 32, "delta_g_a_to_b_kj_per_mol": 32, "b_at_equilibrium": "<1"}
{"tautomer_a": "O=C1CCC(C(F)(F)F)CC1C(F)(F)F", "tautomer_b": "OC1=C(C(F)(F)F)CC(C(F)(F)F)CC1", "delta_h_a_to_b_kj_per_mol": 23, "delta_g_a_to_b_kj_per_mol": 23, "b_at_equilibrium": "<1"}
{"tautomer_a": "CC1CCC(C(N)=O)CC1", "tautomer_b": "CC1CCC(=C(N)O)CC1", "delta_h_a_to_b_kj_per_mol": 101, "delta_g_a_to_b_kj_per_mol": 104, "b_at_equilibrium": "<1"}
{"tautomer_a": "CC1CCC(C(N)=O)CC1", "tautomer_b": "CC1CCC(C(=N)O)CC1", "delta_h_a_to_b_kj_per_mol": 48, "delta_g_a_to_b_kj_per_mol": 51, "b_at_equilibrium": "<1"}
{"tautomer_a": "CC(=O)C(O)C(=O)OCC1CC1", "tautomer_b": "CC(=O)C(O)=C(O)OCC1CC1", "delta_h_a_to_b_kj_per_mol": 61, "delta_g_a_to_b_kj_per_mol": 64, "b_at_equilibrium": "<1"}
{"tautomer_a": "CC(=O)C(O)C(=O)OCC1CC1", "tautomer_b": "C=C(O)C(O)C(=O)OCC1CC1", "delta_h_a_to_b_kj_per_mol": 51, "delta_g_a_to_b_kj_per_mol": 55, "b_at_equilibrium": "<1"}
{"tautomer_a": "CC(=O)C(O)C(=O)OCC1CC1", "tautomer_b": "C=C(O)C(O)=C(O)OCC1CC1", "delta_h_a_to_b_kj_per_mol": 134, "delta_g_a_to_b_kj_per_mol": 137, "b_at_equilibrium": "<1"}
{"tautomer_a": "CC(=O)C(O)C(=O)OCC1CC1", "tautomer_b": "CC(=O)C(=O)C(O)OCC1CC1", "delta_h_a_to_b_kj_per_mol": 74, "delta_g_a_to_b_kj_per_mol": 71, "b_at_equilibrium": "<1"}
{"tautomer_a": "NC(=O)Cc1cccc(-c2ccco2)c1", "tautomer_b": "N=C(O)Cc1cccc(-c2ccco2)c1", "delta_h_a_to_b_kj_per_mol": 47, "delta_g_a_to_b_kj_per_mol": 48, "b_at_equilibrium": "<1"}
{"tautomer_a": "NC(=O)Cc1cccc(-c2ccco2)c1", "tautomer_b": "NC(O)=Cc1cccc(-c2ccco2)c1", "delta_h_a_to_b_kj_per_mol": 85, "delta_g_a_to_b_kj_per_mol": 85, "b_at_equilibrium": "<1"}
{"tautomer_a": "OCCC(=S)OC(F)(F)F", "tautomer_b": "OCC=C(S)OC(F)(F)F", "delta_h_a_to_b_kj_per_mol": 34, "delta_g_a_to_b_kj_per_mol": 31, "b_at_equilibrium": "<1"}
{"tautomer_a": "CC(C)C(O)=CC(=O)Cc1ccc(F)cc1", "tautomer_b": "CC(C)C(=O)C=C(O)Cc1ccc(F)cc1", "delta_h_a_to_b_kj_per_mol": -1, "delta_g_a_to_b_kj_per_mol": -2, "b_at_equilibrium": 68}
{"tautomer_a": "CC(C)C(O)=CC(=O)Cc1ccc(F)cc1", "tautomer_b": "CC(C)C(O)=CC(O)=Cc1ccc(F)cc1", "delta_h_a_to_b_kj_per_mol": 59, "delta_g_a_to_b_kj_per_mol": 58, "b_at_equilibrium": "<1"}
{"tautomer_a": "CC(C)C(O)=CC(=O)Cc1ccc(F)cc1", "tautomer_b": "CC(C)=C(O)CC(O)=Cc1ccc(F)cc1", "delta_h_a_to_b_kj_per_mol": 82, "delta_g_a_to_b_kj_per_mol": 78, "b_at_equilibrium": "<1"}
{"tautomer_a": "CC(C)C(O)=CC(=O)Cc1ccc(F)cc1", "tautomer_b": "CC(C)C(=O)CC(O)=Cc1ccc(F)cc1", "delta_h_a_to_b_kj_per_mol": 35, "delta_g_a_to_b_kj_per_mol": 34, "b_at_equilibrium": "<1"}
{"tautomer_a": "CS(=O)(=O)c1cccc(Cc2ccccc2)n1", "tautomer_b": "CS(=O)(=O)C1=CC=CC(=Cc2ccccc2)N1", "delta_h_a_to_b_kj_per_mol": 74, "delta_g_a_to_b_kj_per_mol": 73, "b_at_equilibrium": "<1"}
{"tautomer_a": "CSCC(=O)Nc1cccc([N+](=O)[O-])c1", "tautomer_b": "CSCC(O)=Nc1cccc([N+](=O)[O-])c1", "delta_h_a_to_b_kj_per_mol": 54, "delta_g_a_to_b_kj_per_mol": 55, "b_at_equilibrium": "<1"}
{"tautomer_a": "CSCC(=O)Nc1cccc([N+](=O)[O-])c1", "tautomer_b": "CSC=C(O)Nc1cccc([N+](=O)[O-])c1", "delta_h_a_to_b_kj_per_mol": 95, "delta_g_a_to_b_kj_per_mol": 94, "b_at_equilibrium": "<1"}